**Computed bonds broken and formed (isolated molecules, 298.15 K, bond dissociation enthalpies in kJ/mol, ±2 kJ/mol)**

CSC(C)CCCc1ccccc1 + water, O -> CSC(C)CCCO + benzene, c1ccccc1
Broken: C-C in CSC(C)CCCc1ccccc1 434.8, O-H in water, O 496.4
Formed: C-O in CSC(C)CCCO 397.4, C-H in benzene, c1ccccc1 471.0
ΔH = 931.2 - 868.4 = 62.8 kJ/mol

CC(=O)C1COC([N+](=O)[O-])C1 + chlorine, ClCl -> O=C(CCl)C1COC([N+](=O)[O-])C1 + hydrogen chloride, Cl
Broken: C-H in CC(=O)C1COC([N+](=O)[O-])C1 401.7, Cl-Cl in chlorine, ClCl 242.0
Formed: C-Cl in O=C(CCl)C1COC([N+](=O)[O-])C1 317.8, H-Cl in hydrogen chloride, Cl 431.1
ΔH = 643.7 - 748.9 = -105.2 kJ/mol

O=C(F)CC1CCC1 + hydrogen chloride, Cl -> chloromethylcyclobutane, ClCC1CCC1 + O=CF
Broken: C-C in O=C(F)CC1CCC1 403.1, Cl-H in hydrogen chloride, Cl 431.1
Formed: C-Cl in chloromethylcyclobutane, ClCC1CCC1 353.2, C-H in O=CF 423.3
ΔH = 834.2 - 776.5 = 57.7 kJ/mol

COc1ccc(CCC(Cl)C2CO2)cc1 + chloromethane, CCl -> COc1ccc(CCC(C)Cl)cc1 + chlorooxirane, ClC1CO1
Broken: C-C in COc1ccc(CCC(Cl)C2CO2)cc1 396.8, C-Cl in chloromethane, CCl 349.7
Formed: C-C in COc1ccc(CCC(C)Cl)cc1 373.9, C-Cl in chlorooxirane, ClC1CO1 373.3
ΔH = 746.5 - 747.2 = -0.7 kJ/mol

CSCC#CCN + hydrogen bromide, Br -> NCBr + C#CCSC
Broken: C-C in CSCC#CCN 487.8, Br-H in hydrogen bromide, Br 364.7
Formed: C-Br in NCBr 285.1, C-H in C#CCSC 557.3
ΔH = 852.5 - 842.4 = 10.1 kJ/mol